**Conformers, computed (gas phase, atoms numbered as in the SMILES, hydrogens last, ±0.4 kJ/mol)**

C[S@](=O)C[C@@H](O)CCO

conformer	shape	ΔE (kJ/mol)
1	C1-S2-C4-C5 76°; S2-C4-C5-O6 68°; C4-C5-O6-H16 -57°; C4-C5-C7-C8 -177°; C5-C7-C8-O9 74°; hydrogen bond O6-H···O3 1.87 Å; hydrogen bond O9-H···O6 1.98 Å	0.00
2	C1-S2-C4-C5 76°; S2-C4-C5-O6 68°; C4-C5-O6-H16 -56°; C4-C5-C7-C8 -62°; C5-C7-C8-O9 -67°; hydrogen bond O6-H···O3 1.87 Å; hydrogen bond O9-H···O6 1.95 Å	3.91
3	C1-S2-C4-C5 74°; S2-C4-C5-O6 67°; C4-C5-O6-H16 -54°; C4-C5-C7-C8 -167°; C5-C7-C8-O9 -49°; hydrogen bond O6-H···O3 1.88 Å	4.30
4	C1-S2-C4-C5 76°; S2-C4-C5-O6 70°; C4-C5-O6-H16 -57°; C4-C5-C7-C8 87°; C5-C7-C8-O9 -60°; hydrogen bond O6-H···O3 1.93 Å	8.19
5	C1-S2-C4-C5 176°; S2-C4-C5-O6 171°; C4-C5-O6-H16 178°; C4-C5-C7-C8 -55°; C5-C7-C8-O9 69°; hydrogen bond O9-H···O3 1.90 Å	10.72

CC(=O)CCN(C=O)Cc1ccccc1

conformer	shape	ΔE (kJ/mol)
1	C1-C2-C4-C5 -158°; C2-C4-C5-N6 83°; C4-C5-N6-C7 112°; C5-N6-C7-O8 -179°; C5-N6-C9-C10 87°	0.00
2	C1-C2-C4-C5 167°; C2-C4-C5-N6 -69°; C4-C5-N6-C7 -75°; C5-N6-C7-O8 3°; C5-N6-C9-C10 60°	0.60
3	C1-C2-C4-C5 -160°; C2-C4-C5-N6 81°; C4-C5-N6-C7 110°; C5-N6-C7-O8 -3°; C5-N6-C9-C10 86°	1.48
4	C1-C2-C4-C5 66°; C2-C4-C5-N6 49°; C4-C5-N6-C7 -119°; C5-N6-C7-O8 1°; C5-N6-C9-C10 58°	3.72
5	C1-C2-C4-C5 -172°; C2-C4-C5-N6 -177°; C4-C5-N6-C7 -77°; C5-N6-C7-O8 0°; C5-N6-C9-C10 -63°	6.31

NN[C@H]1C[C@H]2CC[C@H](C(=O)O)[C@H]21

conformer	shape	ΔE (kJ/mol)
1	H13-N1-N2-C3 -71°; N1-N2-C3-C4 -176°; C7-C8-C9-O10 -3°; C8-C9-O11-H25 -1°	0.00
2	H13-N1-N2-C3 -85°; N1-N2-C3-C4 73°; C7-C8-C9-O10 -9°; C8-C9-O11-H25 179°	4.14
3	H13-N1-N2-C3 -87°; N1-N2-C3-C4 -168°; C7-C8-C9-O10 -125°; C8-C9-O11-H25 179°	6.38
4	H13-N1-N2-C3 85°; N1-N2-C3-C4 173°; C7-C8-C9-O10 -30°; C8-C9-O11-H25 179°	6.78
5	H13-N1-N2-C3 33°; N1-N2-C3-C4 78°; C7-C8-C9-O10 -141°; C8-C9-O11-H25 178°	9.79

NN[C@H]1C[C@H]2CC[C@@H](C(=O)O)[C@@H]21

conformer	shape	ΔE (kJ/mol)
1	H13-N1-N2-C3 -83°; N1-N2-C3-C4 -167°; C7-C8-C9-O10 -23°; C8-C9-O11-H25 -8°	0.00
2	H13-N1-N2-C3 29°; N1-N2-C3-C4 -169°; C7-C8-C9-O10 13°; C8-C9-O11-H25 -177°	0.16
3	H13-N1-N2-C3 -163°; N1-N2-C3-C4 -169°; C7-C8-C9-O10 114°; C8-C9-O11-H25 -180°	1.09
4	H13-N1-N2-C3 80°; N1-N2-C3-C4 179°; C7-C8-C9-O10 14°; C8-C9-O11-H25 -179°	4.82
5	H13-N1-N2-C3 75°; N1-N2-C3-C4 -179°; C7-C8-C9-O10 8°; C8-C9-O11-H25 -180°	6.99

CC(C)(C)c1cccc(C2CCC2)c1

conformer	shape	ΔE (kJ/mol)
1	C1-C2-C5-C6 -180°; C8-C9-C10-C11 128°	0.00
2	C1-C2-C5-C6 0°; C8-C9-C10-C11 53°	0.13
3	C1-C2-C5-C6 0°; C8-C9-C10-C11 143°	0.58
4	C1-C2-C5-C6 0°; C8-C9-C10-C11 -94°	2.26
5	C1-C2-C5-C6 2°; C8-C9-C10-C11 -22°	6.70

N#Cc1ccc(C#N)c(C=O)c1

conformer	shape	ΔE (kJ/mol)
1	C6-C9-C10-O11 180°	0.00
2	C6-C9-C10-O11 0°	8.62